Binding of pairs of molecules (computed, gas phase, best geometry found, against the relaxed molecules far apart, ±0.4 kJ/mol):

{"pair": "C=C=CCCCl with Nc1ccccc1 (aniline)", "interaction_energy_kj_per_mol": -26, "closest_contact": "H···N 2.76 Å"}
{"pair": "CC(=S)CC#N with O=c1cccc[nH]1 (2-pyridone)", "interaction_energy_kj_per_mol": -50, "closest_contact": "N···H 2.08 Å"}
{"pair": "O=C1CCCC1 (cyclopentanone) with c1cc[nH]c1 (pyrrole)", "interaction_energy_kj_per_mol": -30, "closest_contact": "O···H 2.01 Å"}
{"pair": "FCCOCBr with NC=O (formamide)", "interaction_energy_kj_per_mol": -27, "closest_contact": "F···H 2.03 Å"}